## Geometry, computed (isolated molecules, Å, at the energy minimum)

### CC[C@@]12NCNC[C@]1(OC)CC[C@](C)(C(=O)O)CN2, C13H25N3O3

44
CC[C@@]12NCNC[C@]1(OC)CC[C@](C)(C(=O)O)CN2 C13H25N3O3
H -2.3884 0.8800 -1.9521
H 1.3998 3.1613 -1.7717
H 0.4979 0.4482 -2.5376
H -1.0917 2.1296 3.8817
C -2.8052 1.2066 -0.0143
C 0.0173 1.1141 -0.5638
C 2.3908 -2.6614 0.3330
C -0.5579 0.5784 0.7831
C 1.9553 2.3778 -1.2522
H 3.2181 -2.8010 -0.3639
H 0.5949 1.7584 2.1385
N -2.3437 1.6569 -1.3036
H -0.9651 3.0339 -0.5968
H 2.1976 -3.6057 0.8385
N -1.9420 0.1559 0.5136
C 1.4968 -0.9003 -1.1929
H -0.0704 -4.9598 -1.3132
C 1.1437 -2.1524 -0.3915
H -3.8122 0.8029 -0.1070
N 0.2257 -0.5564 1.2626
H 2.1921 -0.3127 -0.5950
C 0.6221 -3.2272 -1.3217
H 0.0314 -2.6294 1.3922
H -0.9484 -1.8918 0.1358
H 0.1318 -0.6308 2.2628
H -2.3343 -0.2301 1.3647
H -0.7534 2.6266 1.4650
C -0.4564 1.6629 1.8758
H 2.2856 1.6356 -1.9825
O 0.4956 -3.1450 -2.5167
C 0.3075 -0.0140 -1.5668
O 0.2660 -4.3470 -0.6478
O 1.2135 1.8005 -0.1990
H 2.8324 2.8240 -0.7914
C -0.9683 2.1210 -1.1962
C -1.2947 1.3809 3.1177
H 2.6865 -1.9166 1.0713
H 2.0158 -1.2154 -2.0980
H -0.6194 2.3895 -2.1929
H -0.5960 -0.6103 -1.6992
H -2.8517 2.0901 0.6367
H -1.0802 0.4069 3.5615
H -2.3631 1.4165 2.9040
C 0.0244 -1.8514 0.6291

Rotational constants (GHz): 0.565, 0.289, 0.272

### C=C[C@@H]1[C@@H](NCCO)N[C@@H]2[C@@H]1NCC[C@@H]2Cl, C11H20ClN3O

36
C=C[C@@H]1[C@@H](NCCO)N[C@@H]2[C@@H]1NCC[C@@H]2Cl C11H20ClN3O
H -1.3020 -0.2320 -1.3150
H -2.3431 1.3005 0.0638
C -0.4253 0.7665 0.4075
H -3.9552 1.0659 2.3348
C -0.5234 1.4869 -3.0936
C -3.4329 2.0146 2.2317
H -1.5185 1.1001 -3.2744
C 0.1862 1.0920 -2.0366
H -1.5294 1.2655 2.8602
C 1.3396 -0.6662 0.5177
H 3.0872 -2.8272 -2.1176
C -1.9623 1.7616 1.9912
H 1.1742 -1.5573 -2.6737
H 2.7410 -1.4806 1.9454
H 0.0996 1.7348 0.3897
C -0.3142 0.1231 -1.0152
H -0.3279 -0.8274 1.6425
Cl 1.1245 -3.1329 1.6701
N 0.3088 -0.0852 1.3592
H 1.6983 -3.4356 -1.2073
N -1.7972 0.9097 0.8232
N 1.6181 -1.3819 -1.7810
H 3.6203 -3.1876 0.2891
H -1.4376 2.7237 1.8751
C 3.0949 -2.2921 -0.0404
C 0.6269 -1.0682 -0.7673
O -4.0436 2.6694 1.1246
H 3.8373 -1.5097 -0.2151
H -3.7169 3.5706 1.0951
H 1.1836 1.4900 -1.8855
H 0.0044 -1.9433 -0.5292
H -3.5717 2.5895 3.1500
C 2.1746 -1.7944 1.0728
C 2.3598 -2.5704 -1.3489
H -0.1308 2.2014 -3.8023
H 2.0530 0.1262 0.2593

Rotational constants (GHz): 0.705, 0.279, 0.215

### C=C[C@@H]1CC[C@@](C(N)=O)(C(=O)N(C)c2nnns2)OC1, C11H15N5O3S

35
C=C[C@@H]1CC[C@@](C(N)=O)(C(=O)N(C)c2nnns2)OC1 C11H15N5O3S
S 2.2978 -3.0279 -2.9097
N 4.1634 -1.7431 -1.8178
C 2.8252 -0.3210 0.0827
H 0.1086 2.7618 0.5072
N 4.7052 -2.5510 -2.7653
H -3.0442 4.3669 2.2743
C 0.7339 -1.3097 -0.9515
C -0.1429 -1.1024 1.3487
H 2.1958 -0.1148 0.9365
H -3.7124 3.0094 0.4053
H -1.5128 -0.1643 -1.6902
C -2.4706 0.5284 0.1118
C 2.8608 -1.8848 -1.7737
H -2.0124 -1.4598 -0.6226
H -1.7647 2.2221 -0.9742
O 0.2350 -2.1468 -1.6907
H -0.7988 -2.8778 0.5310
H -0.4613 1.5808 1.7017
C -1.5917 -0.4582 -0.6429
O 0.3483 0.8529 -0.0562
H 3.7092 -0.8727 0.3832
H 3.1275 0.6099 -0.3875
H -3.4658 0.5507 -0.3339
H -0.5215 -2.8824 2.2390
C -0.4366 1.8303 0.6410
N 2.0929 -1.1581 -0.8817
N -0.6151 -2.3722 1.3792
O 0.2727 -0.5192 2.3283
H -2.5917 0.2157 1.1535
C -1.8405 1.9218 0.0774
C -0.1734 -0.4494 -0.0617
C -2.7008 2.9219 0.7892
C -2.3430 3.6782 1.8266
N 3.8773 -3.2736 -3.4159
H -1.3533 3.6385 2.2592

Rotational constants (GHz): 0.767, 0.167, 0.163

### C=C(C)CC(=O)[C@@H](O)c1ccc(Cl)cc1, C12H13ClO2

28
C=C(C)CC(=O)[C@@H](O)c1ccc(Cl)cc1 C12H13ClO2
H 0.4167 1.5512 -0.5669
Cl -2.6762 -3.5542 -3.0386
O 2.0620 0.9362 -1.6335
C -0.1109 1.1419 2.1367
C 0.7939 2.2418 2.6048
O 2.7411 -0.0188 0.6777
H 1.1511 -0.5568 2.5049
H 1.4796 2.5526 1.8134
H 2.8628 0.7138 -1.1366
C 0.5907 -1.5278 -1.9776
H 1.4124 1.8998 3.4360
H 0.2248 3.1106 2.9262
C -1.6247 -2.3385 -2.3961
H -1.9249 2.1585 2.4724
C -0.2484 -2.5061 -2.4934
C 0.9947 0.6442 -0.7762
H -1.7325 0.6509 -0.8338
C -1.3166 -0.2372 -1.2917
C 1.5444 0.1372 0.5598
C -1.4401 1.2546 2.1296
H 0.1529 -3.3886 -2.9690
H 1.6631 -1.6385 -2.0607
H -0.1694 -0.8514 1.3537
C 0.0638 -0.3900 -1.3699
H -3.2423 -1.0926 -1.7498
H -2.0712 0.4431 1.7942
C -2.1700 -1.2098 -1.8018
C 0.5734 -0.1260 1.6865

Rotational constants (GHz): 0.983, 0.281, 0.241

### C=C[C@@H](S)OC/C=C\OC(F)(F)F, C7H9F3O2S

22
C=C[C@@H](S)OC/C=C\OC(F)(F)F C7H9F3O2S
H 2.4299 0.5364 -1.9251
C 1.8402 2.7732 -1.1157
S -1.6526 0.6982 1.3875
C -3.5126 -1.5429 0.2121
H 2.0644 -1.5806 -0.8012
O -0.0782 -1.4723 1.0212
F 3.1257 2.9241 -1.4386
F 1.4498 3.8224 -0.4255
H -0.7629 -0.2929 -0.5219
F 1.1551 2.7309 -2.2598
C 1.1648 -0.7792 1.0666
H -2.1885 -0.0193 2.3829
H -4.2022 -2.3290 -0.0577
C -1.1203 -0.7427 0.4124
H 1.0299 0.2049 1.5162
C -2.2011 -1.7376 0.1096
C 1.7805 -0.6696 -0.2933
H 1.7972 -1.3781 1.7180
H -3.9226 -0.6042 0.5560
H -1.8153 -2.6876 -0.2405
O 1.6325 1.6767 -0.3600
C 1.9863 0.4694 -0.9432

Rotational constants (GHz): 1.200, 0.336, 0.305

### C=CO[C@@H](/C=C/CO)[Si](C)(C)C, C9H18O2Si

30
C=CO[C@@H](/C=C/CO)[Si](C)(C)C C9H18O2Si
C 0.3635 0.6592 -0.1816
C 0.7607 -1.3433 -2.4499
C 0.9177 -1.5773 2.9620
H -0.4770 0.0284 2.3692
H -2.4909 -1.6449 -1.8164
H -2.6358 -0.4993 -0.4795
H 1.8977 2.2536 1.2454
H -1.0322 3.2231 1.3652
H 0.3387 -1.8154 -3.3384
H 1.2139 3.7783 2.0445
C 1.0501 2.8813 1.4695
C 0.8874 -0.3211 0.8164
H 1.0677 -2.1376 -1.7684
H 1.2070 -1.1256 3.9098
H -1.7464 1.7905 -2.3697
H -0.1873 1.7162 -3.1912
Si -0.4877 -0.2042 -1.6544
H 1.1953 1.2582 -0.5749
C 0.3756 -0.5468 2.0274
C -0.1960 2.5930 1.0965
H -1.6258 -1.9345 -0.3053
H -1.5119 0.6816 -3.7241
H -0.4187 -2.9002 2.4835
H 1.6546 -0.7993 -2.7588
O -0.6290 1.5380 0.3580
O -0.0592 -2.5562 3.3036
C -1.0327 1.1190 -2.8470
H 1.7420 -0.9061 0.4852
H 1.8051 -2.0473 2.5275
C -1.9465 -1.1613 -1.0041

Rotational constants (GHz): 0.867, 0.556, 0.405